## Computed tautomeric equilibria (gas phase, 298.15 K, ±1.5 kJ/mol)

tautomer A: tautomer B, ΔH (A to B) (kJ/mol), ΔG (A to B) (kJ/mol)
OCC1=NC(=S)CS1: OCc1nc(S)cs1, -31.1, -33.7